Conformers (calculated, gas phase, atoms numbered as in the SMILES, hydrogens last, ±0.4 kJ/mol)

COCC(=O)O/N=C/CC(C)=O

{"conformer": "1", "shape": "C1-O2-C3-C4 -74°; O2-C3-C4-O5 3°; C3-C4-O6-N7 -177°; C4-O6-N7-C8 -176°; N7-C8-C9-C10 127°", "energy_above_the_lowest_kj_per_mol": 0.00}
{"conformer": "2", "shape": "C1-O2-C3-C4 -74°; O2-C3-C4-O5 1°; C3-C4-O6-N7 -178°; C4-O6-N7-C8 -180°; N7-C8-C9-C10 125°", "energy_above_the_lowest_kj_per_mol": 0.00}
{"conformer": "3", "shape": "C1-O2-C3-C4 74°; O2-C3-C4-O5 -1°; C3-C4-O6-N7 180°; C4-O6-N7-C8 177°; N7-C8-C9-C10 127°", "energy_above_the_lowest_kj_per_mol": 0.26}
{"conformer": "4", "shape": "C1-O2-C3-C4 75°; O2-C3-C4-O5 -2°; C3-C4-O6-N7 0°; C4-O6-N7-C8 -178°; N7-C8-C9-C10 -127°", "energy_above_the_lowest_kj_per_mol": 1.00}
{"conformer": "5", "shape": "C1-O2-C3-C4 74°; O2-C3-C4-O5 0°; C3-C4-O6-N7 178°; C4-O6-N7-C8 177°; N7-C8-C9-C10 109°", "energy_above_the_lowest_kj_per_mol": 2.05}

COCC(=O)O/N=C\CC(C)=O

{"conformer": "1", "shape": "C1-O2-C3-C4 -76°; O2-C3-C4-O5 2°; C3-C4-O6-N7 1°; C4-O6-N7-C8 179°; N7-C8-C9-C10 -180°", "energy_above_the_lowest_kj_per_mol": 0.00}
{"conformer": "2", "shape": "C1-O2-C3-C4 -76°; O2-C3-C4-O5 2°; C3-C4-O6-N7 1°; C4-O6-N7-C8 179°; N7-C8-C9-C10 180°", "energy_above_the_lowest_kj_per_mol": 0.00}
{"conformer": "3", "shape": "C1-O2-C3-C4 76°; O2-C3-C4-O5 -3°; C3-C4-O6-N7 -3°; C4-O6-N7-C8 174°; N7-C8-C9-C10 -65°", "energy_above_the_lowest_kj_per_mol": 2.71}
{"conformer": "4", "shape": "C1-O2-C3-C4 75°; O2-C3-C4-O5 -6°; C3-C4-O6-N7 175°; C4-O6-N7-C8 172°; N7-C8-C9-C10 -178°", "energy_above_the_lowest_kj_per_mol": 5.98}

O=C(Nc1ccncc1)[C@@H]1CC[C@@H](B(O)O)[C@@H]2NCC[C@@H](F)[C@H]21

{"conformer": "1", "shape": "O1-C2-N3-C4 3°; C2-N3-C4-C5 -6°; O1-C2-C10-C11 51°; C12-C13-B14-O15 151°; C13-B14-O15-H35 1°; C2 on C10 equatorial; B14 on C13 equatorial; N18 on C17 equatorial; C21 on C23 equatorial; C13 on C17 equatorial; F22 on C21 axial; C10 on C23 equatorial; hydrogen bond O15-H···N18 1.86 Å", "energy_above_the_lowest_kj_per_mol": 0.00}
{"conformer": "2", "shape": "O1-C2-N3-C4 5°; C2-N3-C4-C5 -8°; O1-C2-C10-C11 43°; C12-C13-B14-O15 61°; C13-B14-O15-H35 180°; C2 on C10 equatorial; B14 on C13 equatorial; N18 on C17 equatorial; C21 on C23 equatorial; C13 on C17 equatorial; F22 on C21 axial; C10 on C23 equatorial", "energy_above_the_lowest_kj_per_mol": 22.18}
{"conformer": "3", "shape": "O1-C2-N3-C4 177°; C2-N3-C4-C5 133°; O1-C2-C10-C11 79°; C12-C13-B14-O15 154°; C13-B14-O15-H35 0°; C2 on C10 equatorial; B14 on C13 equatorial; N18 on C17 equatorial; C21 on C23 equatorial; C13 on C17 equatorial; F22 on C21 axial; C10 on C23 equatorial; hydrogen bond O15-H···N18 1.85 Å", "energy_above_the_lowest_kj_per_mol": 28.86}